Distorted molecules, calculated positions (Å) and forces (eV/Å, ±0.009). Atoms in the order of the SMILES, hydrogens last

NC[C@H]1CC[C@@H](C2CC2)C1=O

Energy above the relaxed shape: 0.286 eV

atom x y z Fx Fy Fz
N1 -1.562 -2.211 0.389 -0.013 0.014 0.020
C2 -0.410 -2.685 -0.375 0.012 -0.017 -0.021
C3 0.524 -1.527 -0.683 0.204 -0.201 -0.114
C4 -0.028 -0.408 -1.561 -0.065 -0.116 -0.334
C5 0.868 0.798 -1.239 -0.834 -0.124 -0.634
C6 1.067 0.667 0.239 4.529 1.176 1.392
C7 0.289 1.509 1.184 -0.906 0.229 0.128
C8 -1.087 1.961 0.785 -0.209 0.145 0.184
C9 0.028 2.962 0.927 0.056 -0.031 -0.095
C10 0.964 -0.791 0.572 -0.847 -0.444 -0.200
O11 1.083 -1.290 1.667 0.161 0.074 0.065
H12 -2.284 -2.917 0.409 -0.002 -0.004 0.001
H13 -1.282 -2.053 1.349 -0.006 0.002 -0.010
H14 0.157 -3.465 0.142 0.005 -0.006 0.001
H15 -0.771 -3.107 -1.314 0.002 0.011 0.014
H16 1.444 -1.919 -1.136 -0.022 -0.038 -0.046
H17 -1.059 -0.217 -1.266 -0.016 0.020 0.009
H18 -0.017 -0.663 -2.619 -0.028 -0.040 -0.015
H19 1.799 0.722 -1.803 0.040 -0.017 0.221
H20 0.407 1.745 -1.514 -0.033 0.010 -0.074
H21 2.211 0.938 0.486 -2.095 -0.594 -0.435
H22 0.404 1.227 2.222 0.060 -0.057 -0.080
H23 -1.859 1.943 1.539 -0.032 0.048 -0.016
H24 -1.429 1.738 -0.215 0.024 -0.019 0.043
H25 0.012 3.631 1.774 0.019 -0.036 -0.009
H26 0.426 3.391 0.018 -0.004 0.015 0.006

O=[N+]([O-])[C@H](Br)CCC1CC1

Energy above the relaxed shape: 0.231 eV

atom x y z Fx Fy Fz
O1 1.322 1.083 -2.223 -0.499 -1.940 0.519
N2 1.000 -0.128 -2.094 0.406 1.628 -1.377
O3 0.396 -0.766 -2.950 0.270 0.129 0.774
C4 1.428 -0.810 -0.836 0.224 0.619 1.212
Br5 2.973 -1.925 -1.192 -0.289 0.098 -0.120
C6 0.279 -1.585 -0.216 -0.300 -0.572 -1.483
C7 -0.921 -0.704 0.122 -0.134 -0.531 0.906
C8 -0.588 0.295 1.187 -0.436 0.237 1.395
C9 -1.536 1.457 1.429 1.590 0.373 0.606
C10 -0.123 1.685 0.869 -0.670 -0.484 1.014
H11 1.789 -0.004 -0.178 -0.159 -0.368 -0.477
H12 -0.006 -2.325 -0.991 0.034 0.171 0.561
H13 0.638 -2.126 0.655 0.091 0.085 0.054
H14 -1.759 -1.341 0.467 0.536 0.130 -0.063
H15 -1.320 -0.201 -0.732 -0.036 0.382 -0.816
H16 -0.208 -0.143 2.125 -0.025 0.179 -0.601
H17 -1.684 1.843 2.450 -0.043 -0.517 -0.631
H18 -2.345 1.582 0.756 -0.564 0.083 -0.437
H19 0.613 2.152 1.494 0.049 0.010 0.330
H20 -0.014 1.945 -0.138 -0.045 0.288 -1.367

CC(=O)[C@H]1N[C@H]1C(C)(C)C

Energy above the relaxed shape: 0.361 eV

atom x y z Fx Fy Fz
C1 2.248 1.658 1.138 -0.516 -1.266 -0.769
C2 1.869 0.178 1.110 -0.106 0.539 0.043
O3 2.656 -0.661 0.723 -0.563 -0.082 0.255
C4 0.465 -0.212 1.656 3.386 -0.243 0.264
N5 -0.586 0.737 1.598 -0.460 1.409 -0.572
C6 -0.651 -0.464 0.794 -2.278 -2.358 0.233
C7 -0.762 -0.464 -0.699 -0.453 0.765 -0.679
C8 -0.289 -1.781 -1.287 -0.277 -1.000 1.421
C9 -2.252 -0.235 -1.033 1.181 -0.511 -1.417
C10 0.028 0.661 -1.318 0.284 1.239 -0.608
H11 3.204 1.799 0.660 0.104 0.036 -0.206
H12 1.448 2.232 0.693 -0.045 0.265 -0.107
H13 2.317 1.921 2.157 0.063 0.526 1.282
H14 0.576 -0.848 2.519 -0.032 -0.178 0.207
H15 -1.206 0.713 2.382 -0.208 -0.093 0.391
H16 -1.320 -1.263 1.228 0.600 0.784 -0.508
H17 0.768 -1.931 -1.017 -0.358 -0.132 -0.196
H18 -0.405 -1.805 -2.361 -0.038 0.055 -0.249
H19 -0.905 -2.617 -0.837 0.739 0.667 -0.556
H20 -2.382 -0.248 -2.125 0.109 0.133 0.207
H21 -2.606 0.694 -0.674 -0.353 0.974 0.529
H22 -2.850 -1.033 -0.678 -0.653 -0.779 0.662
H23 1.119 0.546 -1.250 -0.316 -0.027 0.243
H24 -0.277 1.640 -0.900 0.304 -0.512 -0.048
H25 -0.169 0.737 -2.396 -0.115 -0.211 0.174